Relaxed molecules, calculated positions (Å). Atoms in the order of the SMILES, hydrogens last

33
C15H17Cl
C -2.951 -2.330 -1.586
C -2.484 -0.912 -1.275
C -2.528 -0.645 0.224
C -1.089 -0.624 -1.878
C -0.754 0.835 -1.779
C 0.382 1.318 -1.278
C 1.490 0.458 -0.735
C 1.863 0.886 0.672
C 0.943 0.751 1.713
C 1.264 1.143 3.005
C 2.522 1.676 3.259
Cl 2.928 2.168 4.870
C 3.455 1.821 2.244
C 3.116 1.422 0.954
C 1.133 -1.000 -0.782
C -0.008 -1.476 -1.284
H -2.347 -3.069 -1.058
H -2.890 -2.543 -2.654
H -3.985 -2.468 -1.272
H -3.174 -0.218 -1.766
H -1.849 -1.316 0.752
H -3.533 -0.811 0.612
H -2.240 0.380 0.454
H -1.169 -0.878 -2.943
H -1.504 1.527 -2.147
H 0.542 2.389 -1.243
H 2.381 0.613 -1.354
H -0.033 0.334 1.507
H 0.552 1.039 3.811
H 4.427 2.238 2.461
H 3.841 1.533 0.157
H 1.866 -1.686 -0.373
H -0.167 -2.547 -1.282

Bonds of each atom but hydrogen, with their lengths:
C1: C2 1.525, H17 1.091, H18 1.091, H19 1.089
C2: C1 1.525, C3 1.523, C4 1.547, H20 1.095
C3: C2 1.523, H21 1.091, H22 1.090, H23 1.089
C4: C2 1.547, C5 1.500, C16 1.499, H24 1.098
C5: C4 1.500, C6 1.332, H25 1.085
C6: C5 1.332, C7 1.504, H26 1.083
C7: C6 1.504, C8 1.517, C15 1.502, H27 1.096
C8: C7 1.517, C9 1.396, C14 1.392
C9: C8 1.396, C10 1.388, H28 1.081
C10: C9 1.388, C11 1.390, H29 1.080
C11: C10 1.390, Cl12 1.733, C13 1.386
Cl12: C11 1.733
C13: C11 1.386, C14 1.392, H30 1.080
C14: C8 1.392, C13 1.392, H31 1.083
C15: C7 1.502, C16 1.334, H32 1.084
C16: C4 1.499, C15 1.334, H33 1.083

Double bonds: C5=C6, C15=C16
Aromatic bonds: C8:C9, C8:C14, C9:C10, C10:C11, C11:C13, C13:C14

SMILES: CC(C)[C@H]1C=C[C@@H](c2ccc(Cl)cc2)C=C1

---

20
C9H9NO
N 2.320 1.154 2.226
C 1.216 0.815 2.267
C -0.190 0.351 2.295
O -1.074 1.391 1.961
C -0.362 -0.884 1.398
C -0.169 -0.557 -0.056
C 1.101 -0.606 -0.636
C 1.282 -0.254 -1.967
C 0.198 0.156 -2.736
C -1.069 0.209 -2.170
C -1.251 -0.148 -0.837
H -0.421 0.081 3.324
H -0.960 1.589 1.025
H -1.370 -1.260 1.570
H 0.347 -1.647 1.719
H 1.948 -0.919 -0.041
H 2.270 -0.299 -2.403
H 0.341 0.428 -3.773
H -1.917 0.523 -2.763
H -2.241 -0.120 -0.401

Bonds of each atom but hydrogen, with their lengths:
N1: C2 1.156
C2: N1 1.156, C3 1.481
C3: C2 1.481, O4 1.405, C5 1.536, H12 1.089
O4: C3 1.405, H13 0.963
C5: C3 1.536, C6 1.503, H14 1.090, H15 1.090
C6: C5 1.503, C7 1.397, C11 1.396
C7: C6 1.397, C8 1.389, H16 1.081
C8: C7 1.389, C9 1.391, H17 1.081
C9: C8 1.391, C10 1.389, H18 1.082
C10: C9 1.389, C11 1.392, H19 1.081
C11: C6 1.396, C10 1.392, H20 1.082

Triple bond: N1#C2
Aromatic bonds: C6:C7, C6:C11, C7:C8, C8:C9, C9:C10, C10:C11

SMILES: N#C[C@@H](O)Cc1ccccc1

---

29
C11H15NO2
N 3.596 -3.244 2.059
C 2.555 -2.410 1.631
C 1.807 -2.732 0.498
C 0.814 -1.873 0.048
C 0.543 -0.677 0.705
C -0.502 0.263 0.166
O -1.034 1.025 1.243
C 0.081 1.191 -0.869
C -0.566 1.661 -1.939
C -1.986 1.361 -2.318
C -2.939 2.449 -1.857
O -2.987 2.420 -0.432
C 1.291 -0.358 1.835
C 2.285 -1.212 2.293
H 3.807 -3.157 3.039
H 3.472 -4.211 1.805
H 2.002 -3.660 -0.026
H 0.237 -2.143 -0.828
H -1.295 -0.340 -0.287
H -1.680 1.621 0.844
H 1.091 1.532 -0.672
H -0.049 2.372 -2.575
H -2.324 0.415 -1.897
H -2.070 1.281 -3.404
H -2.592 3.426 -2.204
H -3.936 2.266 -2.266
H -3.558 3.125 -0.128
H 1.078 0.558 2.366
H 2.858 -0.951 3.174

Bonds of each atom but hydrogen, with their lengths:
N1: C2 1.401, H15 1.006, H16 1.007
C2: N1 1.401, C3 1.395, C14 1.395
C3: C2 1.395, C4 1.388, H17 1.083
C4: C3 1.388, C5 1.391, H18 1.083
C5: C4 1.391, C6 1.505, C13 1.392
C6: C5 1.505, O7 1.423, C8 1.507, H19 1.094
O7: C6 1.423, H20 0.965
C8: C6 1.507, C9 1.336, H21 1.084
C9: C8 1.336, C10 1.500, H22 1.085
C10: C9 1.500, C11 1.518, H23 1.089, H24 1.092
C11: C10 1.518, O12 1.426, H25 1.093, H26 1.093
O12: C11 1.426, H27 0.957
C13: C5 1.392, C14 1.388, H28 1.080
C14: C2 1.395, C13 1.388, H29 1.083

Double bond: C8=C9
Aromatic bonds: C2:C3, C2:C14, C3:C4, C4:C5, C5:C13, C13:C14

SMILES: Nc1ccc([C@@H](O)/C=C\CCO)cc1

---

19
C6H11NO
C -0.203 -3.493 -1.645
C -0.312 -2.010 -1.522
C 0.181 -1.292 -0.506
C 0.039 0.153 -0.444
N 0.508 0.835 0.525
C 0.295 2.270 0.504
C -0.238 2.692 1.861
O 0.660 2.333 2.890
H 0.324 -3.920 -0.795
H -1.191 -3.950 -1.708
H 0.332 -3.766 -2.556
H -0.829 -1.486 -2.320
H 0.707 -1.766 0.314
H -0.494 0.633 -1.274
H 1.261 2.753 0.348
H -0.391 2.581 -0.294
H -0.355 3.773 1.900
H -1.220 2.235 2.024
H 0.926 1.428 2.701

Bonds of each atom but hydrogen, with their lengths:
C1: C2 1.492, H9 1.087, H10 1.090, H11 1.091
C2: C1 1.492, C3 1.338, H12 1.086
C3: C2 1.338, C4 1.453, H13 1.083
C4: C3 1.453, N5 1.274, H14 1.097
N5: C4 1.274, C6 1.451
C6: N5 1.451, C7 1.518, H15 1.091, H16 1.097
C7: C6 1.518, O8 1.412, H17 1.088, H18 1.095
O8: C7 1.412, H19 0.962

Double bonds: C2=C3, C4=N5

SMILES: C/C=C/C=N/CCO

---

26
C10H12O3S
C 2.945 2.514 -0.040
S 1.676 3.297 0.893
O 0.691 3.790 -0.008
O 2.258 4.134 1.877
O 1.074 2.071 1.722
C 0.324 1.100 1.046
C -0.949 1.381 0.582
C -1.671 0.367 -0.035
C -1.146 -0.918 -0.186
C -1.959 -1.969 -0.841
C -1.303 -3.045 -1.671
C -1.906 -3.394 -0.346
C 0.138 -1.169 0.304
C 0.876 -0.165 0.918
H 3.668 2.091 0.650
H 3.401 3.288 -0.652
H 2.496 1.751 -0.669
H -1.357 2.373 0.694
H -2.666 0.577 -0.402
H -2.923 -1.628 -1.191
H -0.226 -3.014 -1.746
H -1.814 -3.366 -2.565
H -1.239 -3.596 0.478
H -2.828 -3.956 -0.337
H 0.574 -2.155 0.213
H 1.865 -0.358 1.309

Bonds of each atom but hydrogen, with their lengths:
C1: S2 1.759, H15 1.085, H16 1.087, H17 1.086
S2: C1 1.759, O3 1.423, O4 1.417, O5 1.598
O3: S2 1.423
O4: S2 1.417
O5: S2 1.598, C6 1.401
C6: O5 1.401, C7 1.384, C14 1.386
C7: C6 1.384, C8 1.389, H18 1.078
C8: C7 1.389, C9 1.396, H19 1.081
C9: C8 1.396, C10 1.481, C13 1.397
C10: C9 1.481, C11 1.509, C12 1.509, H20 1.081
C11: C10 1.509, C12 1.497, H21 1.080, H22 1.079
C12: C10 1.509, C11 1.497, H23 1.079, H24 1.080
C13: C9 1.397, C14 1.389, H25 1.082
C14: C6 1.386, C13 1.389, H26 1.081

Double bonds: S2=O3, S2=O4
Aromatic bonds: C6:C7, C6:C14, C7:C8, C8:C9, C9:C13, C13:C14

SMILES: CS(=O)(=O)Oc1ccc(C2CC2)cc1

---

29
C7H17N3O2
C -0.303 -4.144 -0.028
O -0.714 -3.107 -0.890
C -0.002 -1.914 -0.640
C -0.527 -0.849 -1.584
N -1.949 -0.648 -1.326
C 0.296 0.413 -1.343
O 1.452 0.483 -1.728
N -0.346 1.385 -0.659
C 0.312 2.613 -0.240
N 0.805 2.625 1.117
C 1.837 1.627 1.341
C -0.261 2.499 2.092
H 0.760 -4.363 -0.157
H -0.482 -3.879 1.018
H -0.885 -5.025 -0.281
H -0.158 -1.595 0.399
H 1.070 -2.053 -0.809
H -0.307 -1.170 -2.606
H -2.379 -1.553 -1.184
H -2.397 -0.233 -2.132
H -1.289 1.162 -0.379
H -0.397 3.432 -0.349
H 1.148 2.763 -0.918
H 2.268 1.780 2.330
H 1.450 0.599 1.293
H 2.617 1.729 0.590
H -1.011 3.270 1.920
H -0.755 1.515 2.064
H 0.148 2.637 3.091

Bonds of each atom but hydrogen, with their lengths:
C1: O2 1.410, H13 1.093, H14 1.094, H15 1.086
O2: C1 1.410, C3 1.412
C3: O2 1.412, C4 1.517, H16 1.098, H17 1.094
C4: C3 1.517, N5 1.459, C6 1.526, H18 1.094
N5: C4 1.459, H19 1.012, H20 1.011
C6: C4 1.526, O7 1.220, N8 1.351
O7: C6 1.220
N8: C6 1.351, C9 1.455, H21 1.009
C9: N8 1.455, N10 1.444, H22 1.089, H23 1.087
N10: C9 1.444, C11 1.453, C12 1.450
C11: N10 1.453, H24 1.090, H25 1.099, H26 1.088
C12: N10 1.450, H27 1.089, H28 1.101, H29 1.088

Double bond: C6=O7

SMILES: COC[C@@H](N)C(=O)NCN(C)C